## Bond dissociation enthalpy by substituent, calculated (isolated molecules, 298.15 K, ±0.6 kcal/mol)

substituent: molecule; product; bond dissociation enthalpy (kcal/mol)
- nitro: Cc1cccc(NC(=O)C[N+](=O)[O-])c1; Cc1cccc([NH])c1 + O=[C]C[N+](=O)[O-]; 86.6
- methoxycarbonyl: COC(=O)CC(=O)Nc1cccc(C)c1; COC(=O)C[C]=O + Cc1cccc([NH])c1; 87.0
- aminomethyl: Cc1cccc(NC(=O)CCN)c1; Cc1cccc([NH])c1 + NCC[C]=O; 85.5
- ethynyl: C#CCC(=O)Nc1cccc(C)c1; C#CC[C]=O + Cc1cccc([NH])c1; 86.5
- vinyl: C=CCC(=O)Nc1cccc(C)c1; C=CC[C]=O + Cc1cccc([NH])c1; 84.2
- H: CC(=O)Nc1cccc(C)c1; C[C]=O + Cc1cccc([NH])c1; 82.7
- carbamoyl: Cc1cccc(NC(=O)CC(N)=O)c1; Cc1cccc([NH])c1 + NC(=O)C[C]=O; 86.5
- cyclopropyl: Cc1cccc(NC(=O)CC2CC2)c1; Cc1cccc([NH])c1 + O=[C]CC1CC1; 84.1
- amino: Cc1cccc(NC(=O)CN)c1; Cc1cccc([NH])c1 + NC[C]=O; 85.0
- cyano: Cc1cccc(NC(=O)CC#N)c1; Cc1cccc([NH])c1 + N#CC[C]=O; 87.3
- tert-butyl: Cc1cccc(NC(=O)CC(C)(C)C)c1; Cc1cccc([NH])c1 + CC(C)(C)C[C]=O; 82.7
- acetyl: CC(=O)CC(=O)Nc1cccc(C)c1; CC(=O)C[C]=O + Cc1cccc([NH])c1; 86.2
- hydroxymethyl: Cc1cccc(NC(=O)CCO)c1; Cc1cccc([NH])c1 + O=[C]CCO; 84.7
- hydroxy: Cc1cccc(NC(=O)CO)c1; Cc1cccc([NH])c1 + O=[C]CO; 85.5
- formyl: Cc1cccc(NC(=O)CC=O)c1; Cc1cccc([NH])c1 + O=[C]CC=O; 86.1
- methyl: CCC(=O)Nc1cccc(C)c1; CC[C]=O + Cc1cccc([NH])c1; 82.8
- acetamido: CC(=O)NCC(=O)Nc1cccc(C)c1; CC(=O)NC[C]=O + Cc1cccc([NH])c1; 87.3
- chloro: Cc1cccc(NC(=O)CCl)c1; Cc1cccc([NH])c1 + O=[C]CCl; 85.4
- benzyl: Cc1cccc(NC(=O)CCc2ccccc2)c1; Cc1cccc([NH])c1 + O=[C]CCc1ccccc1; 84.6
- bromo: Cc1cccc(NC(=O)CBr)c1; Cc1cccc([NH])c1 + O=[C]CBr; 84.3
- fluoro: Cc1cccc(NC(=O)CF)c1; Cc1cccc([NH])c1 + O=[C]CF; 87.0
- mercapto: Cc1cccc(NC(=O)CS)c1; Cc1cccc([NH])c1 + O=[C]CS; 84.9
- phenyl: Cc1cccc(NC(=O)Cc2ccccc2)c1; Cc1cccc([NH])c1 + O=[C]Cc1ccccc1; 85.2
- ethyl: CCCC(=O)Nc1cccc(C)c1; CCC[C]=O + Cc1cccc([NH])c1; 83.2
- carboxy: Cc1cccc(NC(=O)CC(=O)O)c1; Cc1cccc([NH])c1 + O=[C]CC(=O)O; 86.9
- methylthio: CSCC(=O)Nc1cccc(C)c1; CSC[C]=O + Cc1cccc([NH])c1; 85.5
- acetoxy: CC(=O)OCC(=O)Nc1cccc(C)c1; CC(=O)OC[C]=O + Cc1cccc([NH])c1; 84.8
- isopropyl: Cc1cccc(NC(=O)CC(C)C)c1; Cc1cccc([NH])c1 + CC(C)C[C]=O; 83.3
- trifluoromethyl: Cc1cccc(NC(=O)CC(F)(F)F)c1; Cc1cccc([NH])c1 + O=[C]CC(F)(F)F; 84.6
- dimethylamino: Cc1cccc(NC(=O)CN(C)C)c1; Cc1cccc([NH])c1 + CN(C)C[C]=O; 85.5
- methoxy: COCC(=O)Nc1cccc(C)c1; COC[C]=O + Cc1cccc([NH])c1; 86.2
- methylsulfonyl: Cc1cccc(NC(=O)CS(C)(=O)=O)c1; Cc1cccc([NH])c1 + CS(=O)(=O)C[C]=O; 88.6